Calculated conformers of Cc1nc(C(N)=O)c(N)n1/C(Cl)=C(/N)CCO (gas phase, atoms numbered as in the SMILES, hydrogens last, ±0.1 kcal/mol)

conformer	shape	ΔE (kcal/mol)
1	N3-C4-C5-N6 0°; C4-C5-N6-H21 -2°; C4-C8-N9-H23 -141°; C8-N10-C11-Cl12 -94°; C11-C13-N14-H25 152°; hydrogen bond N9-H···O7 2.17 Å; hydrogen bond N14-H···O17 2.14 Å	0.00
2	N3-C4-C5-N6 0°; C4-C5-N6-H21 179°; C4-C8-N9-H23 -132°; C8-N10-C11-Cl12 -82°; C11-C13-N14-H25 -154°; hydrogen bond N9-H···O7 2.16 Å	0.43
3	N3-C4-C5-N6 0°; C4-C5-N6-H21 -178°; C4-C8-N9-H23 -13°; C8-N10-C11-Cl12 -98°; C11-C13-N14-H25 15°; hydrogen bond N9-H···O7 2.17 Å; hydrogen bond N14-H···O17 2.10 Å	0.65
4	N3-C4-C5-N6 -1°; C4-C5-N6-H21 2°; C4-C8-N9-H23 142°; C8-N10-C11-Cl12 98°; C11-C13-N14-H25 -151°; hydrogen bond N9-H···O7 2.17 Å	1.74